Proton affinities of CS(=O)(=O)C1C=CC=C1 (computed, isolated molecules, 298.15 K, ±2 kJ/mol):

ion formed,atom,proton affinity (kJ/mol)
CS(=O)(=[OH+])C1C=CC=C1,O,816